Acidities (calculated, gas phase, 298.15 K, from a machine-learned potential, ±2 kJ/mol):

**CC(C)CC(N)(C#N)C1CCC1**

ion formed: atom | deprotonation enthalpy (kJ/mol)
CC(C)CC([NH-])(C#N)C1CCC1: N | 1561

**CS(=O)(=O)c1nc(Br)c[nH]1**

CS(=O)(=O)c1nc(Br)c[n-]1: N | 1350
[CH2-]S(=O)(=O)c1nc(Br)c[nH]1: C | 1473

**Fc1ccc(Cc2cccc(S)c2)cc1**

Fc1ccc(Cc2cccc([S-])c2)cc1: S | 1406

**CC(=O)OCOC(=O)C(N)O**

[CH2-]C(=O)OCOC(=O)C(N)O: C | 1494
CC(=O)OCOC(=O)C(N)[O-]: O | 1502
CC(=O)OCOC(=O)[C-](N)O: C | 1527
CC(=O)OCOC(=O)C([NH-])O: N | 1555

**CSC1CC(=O)N(C)C1**

CSC1[CH-]C(=O)N(C)C1: C | 1533

**O=[N+]([O-])C1CCC(Cl)C1**

O=[N+]([O-])[C-]1CCC(Cl)C1: C | 1463